# Computed reaction thermochemistry (isolated molecules, 298.15 K, ±3 kJ/mol)

{"reaction": "C=C(C)C1(C2CC2)CC=CCC1OC(F)(F)F = C=C(C)C(=COC(F)(F)F)C1CC1 + 1,3-butadiene (C=CC=C)", "type": "reverse of the Diels-Alder reaction with 1,3-butadiene", "heat_of_reaction_kj_per_mol": 149}
{"reaction": "C=C(C)C(=COC(F)(F)F)CCC = C=C(C)C(=COC(F)(F)F)C1CC1 + hydrogen ([H][H])", "type": "reverse of the opening of the three-membered ring with hydrogen", "heat_of_reaction_kj_per_mol": 156}
{"reaction": "C=C(C)C(=COC(F)(F)F)C(C)C = C=C(C)C(=COC(F)(F)F)C1CC1 + hydrogen ([H][H])", "type": "reverse of the opening of the three-membered ring with hydrogen", "heat_of_reaction_kj_per_mol": 147}
{"reaction": "CC(C)C(=COC(F)(F)F)C1CC1 = C=C(C)C(=COC(F)(F)F)C1CC1 + hydrogen ([H][H])", "type": "reverse of the hydrogenation of the C=C bond", "heat_of_reaction_kj_per_mol": 110}
{"reaction": "CC1=C(C2CC2)C(OC(F)(F)F)CCC1 = C=C(C)C(=COC(F)(F)F)C1CC1 + ethylene (C=C)", "type": "reverse of the Diels-Alder reaction with ethylene", "heat_of_reaction_kj_per_mol": 182}
{"reaction": "CC(CO)C(=COC(F)(F)F)C1CC1 = C=C(C)C(=COC(F)(F)F)C1CC1 + water (O)", "type": "reverse of the addition of water to the C=C bond", "heat_of_reaction_kj_per_mol": 21}
{"reaction": "CC1(C(=COC(F)(F)F)C2CC2)CC=CCC1 = C=C(C)C(=COC(F)(F)F)C1CC1 + 1,3-butadiene (C=CC=C)", "type": "reverse of the Diels-Alder reaction with 1,3-butadiene", "heat_of_reaction_kj_per_mol": 138}
{"reaction": "C=C(C)C(COC(F)(F)F)C1CC1 = C=C(C)C(=COC(F)(F)F)C1CC1 + hydrogen ([H][H])", "type": "reverse of the hydrogenation of the C=C bond", "heat_of_reaction_kj_per_mol": 111}
{"reaction": "CCNCC(C)Cl = C=CCNCC + hydrogen chloride (Cl)", "type": "reverse of the addition of hydrogen chloride to the C=C bond", "heat_of_reaction_kj_per_mol": 80}
{"reaction": "C=CC(Cl)NCC + hydrogen chloride (Cl) = C=CCNCC + chlorine (ClCl)", "type": "reverse of the chlorination of a saturated carbon", "heat_of_reaction_kj_per_mol": 144}
{"reaction": "CCNCCCCl = C=CCNCC + hydrogen chloride (Cl)", "type": "reverse of the addition of hydrogen chloride to the C=C bond", "heat_of_reaction_kj_per_mol": 65}
{"reaction": "propene (C=CC) + CCNC = C=CCNCC + methane (C)", "type": "reverse of the exchange of groups with methane", "heat_of_reaction_kj_per_mol": -16}
{"reaction": "CCNCCCBr = C=CCNCC + hydrogen bromide (Br)", "type": "reverse of the addition of hydrogen bromide to the C=C bond", "heat_of_reaction_kj_per_mol": 74}
{"reaction": "CCNCC1CC=CCC1 = C=CCNCC + 1,3-butadiene (C=CC=C)", "type": "reverse of the Diels-Alder reaction with 1,3-butadiene", "heat_of_reaction_kj_per_mol": 167}
{"reaction": "CCNCC(Br)CBr = C=CCNCC + bromine (BrBr)", "type": "reverse of the addition of bromine to the C=C bond", "heat_of_reaction_kj_per_mol": 129}
{"reaction": "CCNCC(C)O = C=CCNCC + water (O)", "type": "reverse of the addition of water to the C=C bond", "heat_of_reaction_kj_per_mol": 63}
{"reaction": "O=C(F)C(=O)OCCc1ccccc1 + hydrogen ([H][H]) = O=C(OCCc1ccccc1)C(O)F", "type": "reverse of the loss of hydrogen from the alcohol", "heat_of_reaction_kj_per_mol": -69}
{"reaction": "O=C(OC(Cl)Cc1ccccc1)C(O)F + hydrogen chloride (Cl) = O=C(OCCc1ccccc1)C(O)F + chlorine (ClCl)", "type": "reverse of the chlorination of a saturated carbon", "heat_of_reaction_kj_per_mol": 124}
{"reaction": "O=C(O)C(O)F + (2-hydroxyethyl)benzene (OCCc1ccccc1) = O=C(OCCc1ccccc1)C(O)F + water (O)", "type": "reverse of the hydrolysis of the C(=O)-O bond", "heat_of_reaction_kj_per_mol": -20}
{"reaction": "O=C(OCCc1cccc(Cl)c1)C(O)F + hydrogen chloride (Cl) = O=C(OCCc1ccccc1)C(O)F + chlorine (ClCl)", "type": "reverse of the chlorination of the aromatic ring", "heat_of_reaction_kj_per_mol": 124}
{"reaction": "O=C(OCCc1cccc([N+](=O)[O-])c1)C(O)F + water (O) = O=C(OCCc1ccccc1)C(O)F + nitric acid (O[N+](=O)[O-])", "type": "reverse of the nitration of the aromatic ring with nitric acid", "heat_of_reaction_kj_per_mol": 126}
{"reaction": "O=C(OCCc1ccccc1)C(O)(F)Cl + hydrogen chloride (Cl) = O=C(OCCc1ccccc1)C(O)F + chlorine (ClCl)", "type": "reverse of the chlorination of a saturated carbon", "heat_of_reaction_kj_per_mol": 119}
{"reaction": "O=C(OCCc1ccccc1Cl)C(O)F + hydrogen chloride (Cl) = O=C(OCCc1ccccc1)C(O)F + chlorine (ClCl)", "type": "reverse of the chlorination of the aromatic ring", "heat_of_reaction_kj_per_mol": 127}
{"reaction": "O=C(OCCc1ccccc1[N+](=O)[O-])C(O)F + water (O) = O=C(OCCc1ccccc1)C(O)F + nitric acid (O[N+](=O)[O-])", "type": "reverse of the nitration of the aromatic ring with nitric acid", "heat_of_reaction_kj_per_mol": 118}
{"reaction": "ethylamine (CCN) + COC(=O)NCC(C)(C)C = CC(C)(C)CNC(=O)OCCN + methane (C)", "type": "reverse of the exchange of groups with methane", "heat_of_reaction_kj_per_mol": -24}
{"reaction": "CC(C)(CCl)CNC(=O)OCCN + hydrogen chloride (Cl) = CC(C)(C)CNC(=O)OCCN + chlorine (ClCl)", "type": "reverse of the chlorination of a saturated carbon", "heat_of_reaction_kj_per_mol": 124}
{"reaction": "CC(C)(C)CNC(=O)OCC(N)Cl + hydrogen chloride (Cl) = CC(C)(C)CNC(=O)OCCN + chlorine (ClCl)", "type": "reverse of the chlorination of a saturated carbon", "heat_of_reaction_kj_per_mol": 150}
{"reaction": "CC(C)(C)CN + NCCOC(=O)O = CC(C)(C)CNC(=O)OCCN + water (O)", "type": "reverse of the hydrolysis of the C(=O)-N bond", "heat_of_reaction_kj_per_mol": -39}
{"reaction": "CC(C)(C)CNC(=O)O + ethanolamine (NCCO) = CC(C)(C)CNC(=O)OCCN + water (O)", "type": "reverse of the hydrolysis of the C(=O)-O bond", "heat_of_reaction_kj_per_mol": -8}
{"reaction": "isobutane (CC(C)C) + CCNC(=O)OCCN = CC(C)(C)CNC(=O)OCCN + methane (C)", "type": "reverse of the exchange of groups with methane", "heat_of_reaction_kj_per_mol": -24}
{"reaction": "O=C(O)C1NC(C(F)(F)F)CCC1Cl + hydrogen chloride (Cl) = O=C(O)C1CCCC(C(F)(F)F)N1 + chlorine (ClCl)", "type": "reverse of the chlorination of a saturated carbon", "heat_of_reaction_kj_per_mol": 120}
{"reaction": "COC(=O)C1CCCC(C(F)(F)F)N1 + water (O) = O=C(O)C1CCCC(C(F)(F)F)N1 + methanol (CO)", "type": "reverse of the esterification with methanol", "heat_of_reaction_kj_per_mol": 22}
{"reaction": "O=C(O)C1CCC(Cl)C(C(F)(F)F)N1 + hydrogen chloride (Cl) = O=C(O)C1CCCC(C(F)(F)F)N1 + chlorine (ClCl)", "type": "reverse of the chlorination of a saturated carbon", "heat_of_reaction_kj_per_mol": 113}
{"reaction": "FC(F)(F)C1CCCCN1 + carbon dioxide (O=C=O) = O=C(O)C1CCCC(C(F)(F)F)N1", "type": "reverse of the loss of carbon dioxide", "heat_of_reaction_kj_per_mol": 23}
{"reaction": "CC1CCCC(C(=O)O)N1 + fluoroform (FC(F)F) = O=C(O)C1CCCC(C(F)(F)F)N1 + methane (C)", "type": "reverse of the exchange of groups with methane", "heat_of_reaction_kj_per_mol": -30}
{"reaction": "CNC(=O)C1CCCC(C(F)(F)F)N1 + water (O) = O=C(O)C1CCCC(C(F)(F)F)N1 + methylamine (CN)", "type": "reverse of the condensation of the acid with methylamine", "heat_of_reaction_kj_per_mol": 37}
{"reaction": "CC1CCCC(C(F)(F)F)N1 + formic acid (O=CO) = O=C(O)C1CCCC(C(F)(F)F)N1 + methane (C)", "type": "reverse of the exchange of groups with methane", "heat_of_reaction_kj_per_mol": -29}